Calculated conformers (isolated molecules, atoms numbered as in the SMILES, hydrogens last, machine-learned potential, ±0.4 kJ/mol)

C=C[C@@H]1SCC[C@@]1(Br)C#N:

conformer  shape              energy above the lowest (kJ/mol)
1          C1-C2-C3-S4 -124°  0.0
2          C1-C2-C3-S4 1°     4.6
3          C1-C2-C3-S4 7°     6.7
4          C1-C2-C3-S4 143°   14.3
5          C1-C2-C3-S4 112°   24.2

C=C[C@@H]1SCC[C@]1(Br)C#N:

conformer  shape              energy above the lowest (kJ/mol)
1          C1-C2-C3-S4 -119°  0.0
2          C1-C2-C3-S4 6°     5.8
3          C1-C2-C3-S4 -120°  5.9
4          C1-C2-C3-S4 10°    6.0
5          C1-C2-C3-S4 129°   13.7

C=C[C@@H]1SCC[C@@]2(OC(F)(F)F)N[C@@H](C#N)CCC[C@@H]12:

conformer  shape                                                                                                                                     energy above the lowest (kJ/mol)
1          C1-C2-C3-S4 -13°; C6-C7-O8-C9 155°; C7-O8-C9-F10 -65°; C2 on C3 axial; O8 on C7 axial; N13 on C7 equatorial; C19 on C20 axial             0.0
2          C1-C2-C3-S4 -107°; C6-C7-O8-C9 -44°; C7-O8-C9-F10 -46°; C2 on C3 equatorial; O8 on C7 equatorial; N13 on C7 axial; C19 on C20 equatorial  7.4
3          C1-C2-C3-S4 -121°; C6-C7-O8-C9 50°; C7-O8-C9-F10 44°; C2 on C3 axial; O8 on C7 axial; N13 on C7 equatorial; C19 on C20 axial              9.4
4          C1-C2-C3-S4 87°; C6-C7-O8-C9 46°; C7-O8-C9-F10 -79°; C2 on C3 equatorial; O8 on C7 equatorial; N13 on C7 axial; C19 on C20 equatorial     12.3
5          C1-C2-C3-S4 -105°; C6-C7-O8-C9 -74°; C7-O8-C9-F10 54°; C2 on C3 equatorial; O8 on C7 equatorial; N13 on C7 axial; C19 on C20 equatorial   12.7

C=C[C@@H]1SCC[C@@]2(OC(F)(F)F)N[C@@H](C#N)CCC[C@H]12:

conformer  shape                                                                                                                             energy above the lowest (kJ/mol)
1          C1-C2-C3-S4 -14°; C6-C7-O8-C9 53°; C7-O8-C9-F10 42°; C2 on C3 axial; O8 on C7 axial; N13 on C7 equatorial; C19 on C20 equatorial  0.0
2          C1-C2-C3-S4 -113°; C6-C7-O8-C9 46°; C7-O8-C9-F10 161°                                                                             9.3
3          C1-C2-C3-S4 -9°; C6-C7-O8-C9 46°; C7-O8-C9-F10 -78°                                                                               11.8
4          C1-C2-C3-S4 -4°; C6-C7-O8-C9 45°; C7-O8-C9-F10 40°                                                                                16.2
5          C1-C2-C3-S4 -110°; C6-C7-O8-C9 49°; C7-O8-C9-F10 40°                                                                              17.1

C=C[C@@H]1SCC[C@@]2(OC(F)(F)F)N[C@H](C#N)CCC[C@@H]12:

conformer  shape                                                                                                                                    energy above the lowest (kJ/mol)
1          C1-C2-C3-S4 -109°; C6-C7-O8-C9 50°; C7-O8-C9-F10 -81°; C2 on C3 equatorial; O8 on C7 equatorial; N13 on C7 axial; C19 on C20 equatorial  0.0
2          C1-C2-C3-S4 -114°; C6-C7-O8-C9 73°; C7-O8-C9-F10 73°                                                                                     2.4
3          C1-C2-C3-S4 89°; C6-C7-O8-C9 -44°; C7-O8-C9-F10 -45°; C2 on C3 equatorial; O8 on C7 equatorial; N13 on C7 axial; C19 on C20 equatorial   12.5
4          C1-C2-C3-S4 -16°; C6-C7-O8-C9 46°; C7-O8-C9-F10 165°; C2 on C3 axial; O8 on C7 axial; N13 on C7 equatorial; C19 on C20 axial             16.1
5          C1-C2-C3-S4 -112°; C6-C7-O8-C9 76°; C7-O8-C9-F10 -160°                                                                                   19.3

C=C[C@@H]1SCCC[C@H]1NC(=O)c1cc(Br)c(NOC(=O)O)o1:

conformer  shape                                                                                                                                                                           energy above the lowest (kJ/mol)
1          C1-C2-C3-S4 103°; C7-C8-N9-C10 -113°; C8-N9-C10-O11 -1°; N9-C10-C12-C13 179°; C14-C16-N17-O18 105°; C2 on C3 equatorial; N9 on C8 equatorial; hydrogen bond N17-H···O20 2.05 Å  0.0
2          C1-C2-C3-S4 18°; C7-C8-N9-C10 66°; C8-N9-C10-O11 -1°; N9-C10-C12-C13 178°; C14-C16-N17-O18 103°; C2 on C3 equatorial; N9 on C8 equatorial; hydrogen bond N17-H···O20 2.06 Å     4.4
3          C1-C2-C3-S4 105°; C7-C8-N9-C10 -79°; C8-N9-C10-O11 6°; N9-C10-C12-C13 -178°; C14-C16-N17-O18 109°; C2 on C3 equatorial; N9 on C8 equatorial; hydrogen bond N17-H···O20 2.02 Å   5.0
4          C1-C2-C3-S4 98°; C7-C8-N9-C10 69°; C8-N9-C10-O11 -7°; N9-C10-C12-C13 179°; C14-C16-N17-O18 106°; C2 on C3 equatorial; N9 on C8 equatorial; hydrogen bond N17-H···O20 2.05 Å     5.7
5          C1-C2-C3-S4 138°; C7-C8-N9-C10 -85°; C8-N9-C10-O11 -6°; N9-C10-C12-C13 -17°; C14-C16-N17-O18 -110°; C2 on C3 axial; N9 on C8 axial; hydrogen bond N17-H···O20 1.99 Å            11.0